# Reaction enthalpies from bond strengths, calculated (isolated molecules, 298.15 K, bond dissociation enthalpies in kcal/mol, ±0.5 kcal/mol)

COC(C)CCOC(C)=O + Cl -> COC(C)CCCl + CC(=O)O; broken C-O in COC(C)CCOC(C)=O 89.8, Cl-H in Cl 103.0; formed C-Cl in COC(C)CCCl 85.9, O-H in CC(=O)O 109.3; ΔH 192.8 - 195.2 = -2.4 kcal/mol

NCc1ccc(O)nn1 + CCl -> CN + Oc1ccc(CCl)nn1; broken N-C in NCc1ccc(O)nn1 75.6, C-Cl in CCl 83.6; formed N-C in CN 84.2, C-Cl in Oc1ccc(CCl)nn1 72.8; ΔH 159.2 - 157.0 = 2.2 kcal/mol

C=C(C)C1=CCCC1CCO + N -> C=C(C)N + OCCC1C=CCC1; broken C-C in C=C(C)C1=CCCC1CCO 117.3, N-H in N 107.2; formed C-N in C=C(C)N 101.0, C-H in OCCC1C=CCC1 113.2; ΔH 224.5 - 214.2 = 10.3 kcal/mol